Bond lengths and angles (calculated, isolated molecules, atoms numbered as in the SMILES, hydrogens last):

**Nc1ccc([C@@H](Br)CF)cc1**

| bond | length (Å) |
| --- | --- |
| N1-C2 | 1.393 |
| C2:C3 | 1.395 |
| C3:C4 | 1.388 |
| C4:C5 | 1.391 |
| C5-C6 | 1.491 |
| C6-Br7 | 1.971 |
| C6-C8 | 1.514 |
| C8-F9 | 1.385 |
| C5:C10 | 1.396 |
| C10:C11 | 1.384 |
| C11:C2 | 1.399 |

| angle | value (degrees) |
| --- | --- |
| N1-C2-C3 | 120.8 |
| N1-C2-C11 | 120.5 |
| C3-C2-C11 | 118.7 |
| C2-C3-C4 | 120.3 |
| C3-C4-C5 | 121.2 |
| C4-C5-C6 | 119.8 |
| C4-C5-C10 | 118.3 |
| C6-C5-C10 | 121.9 |
| C5-C6-Br7 | 111.4 |
| C5-C6-C8 | 115.1 |
| Br7-C6-C8 | 105.1 |
| C6-C8-F9 | 108.5 |
| C5-C10-C11 | 120.9 |
| C10-C11-C2 | 120.6 |

**CC(=O)Nc1ncc(-c2ccccc2)cn1**

| bond | length (Å) |
| --- | --- |
| C1-C2 | 1.499 |
| C2=O3 | 1.213 |
| C2-N4 | 1.390 |
| N4-C5 | 1.380 |
| C5:N6 | 1.330 |
| N6:C7 | 1.333 |
| C7:C8 | 1.390 |
| C8-C9 | 1.473 |
| C9:C10 | 1.397 |
| C10:C11 | 1.389 |
| C11:C12 | 1.391 |
| C12:C13 | 1.391 |
| C13:C14 | 1.389 |
| C8:C15 | 1.396 |
| C15:N16 | 1.326 |
| N16:C5 | 1.341 |
| C14:C9 | 1.397 |

| angle | value (degrees) |
| --- | --- |
| C1-C2-O3 | 122.6 |
| C1-C2-N4 | 119.7 |
| O3-C2-N4 | 117.6 |
| C2-N4-C5 | 133.1 |
| N4-C5-N6 | 120.2 |
| N4-C5-N16 | 113.3 |
| N6-C5-N16 | 126.5 |
| C5-N6-C7 | 115.8 |
| N6-C7-C8 | 123.6 |
| C7-C8-C9 | 122.7 |
| C7-C8-C15 | 114.7 |
| C9-C8-C15 | 122.6 |
| C8-C9-C10 | 120.7 |
| C8-C9-C14 | 120.5 |

**CC(C)[C@@H]1CCCCSC1**

| bond | length (Å) |
| --- | --- |
| C1-C2 | 1.527 |
| C2-C3 | 1.527 |
| C2-C4 | 1.538 |
| C4-C5 | 1.536 |
| C5-C6 | 1.534 |
| C6-C7 | 1.530 |
| C7-C8 | 1.521 |
| C8-S9 | 1.808 |
| S9-C10 | 1.811 |
| C10-C4 | 1.528 |

| angle | value (degrees) |
| --- | --- |
| C1-C2-C3 | 108.9 |
| C1-C2-C4 | 112.6 |
| C3-C2-C4 | 111.5 |
| C2-C4-C5 | 110.6 |
| C2-C4-C10 | 112.4 |
| C5-C4-C10 | 112.5 |
| C4-C5-C6 | 117.1 |
| C5-C6-C7 | 114.6 |
| C6-C7-C8 | 116.1 |
| C7-C8-S9 | 115.8 |
| C8-S9-C10 | 98.5 |
| S9-C10-C4 | 115.3 |

**COC(=O)C[C@@](N)(O)C=O**

| bond | length (Å) |
| --- | --- |
| C1-O2 | 1.434 |
| O2-C3 | 1.334 |
| C3=O4 | 1.207 |
| C3-C5 | 1.502 |
| C5-C6 | 1.521 |
| C6-N7 | 1.447 |
| C6-O8 | 1.406 |
| C6-C9 | 1.529 |
| C9=O10 | 1.206 |

| angle | value (degrees) |
| --- | --- |
| C1-O2-C3 | 114.3 |
| O2-C3-O4 | 124.0 |
| O2-C3-C5 | 112.6 |
| O4-C3-C5 | 123.3 |
| C3-C5-C6 | 110.4 |
| C5-C6-N7 | 108.3 |
| C5-C6-O8 | 108.3 |
| C5-C6-C9 | 112.3 |
| N7-C6-O8 | 114.6 |
| N7-C6-C9 | 104.5 |
| O8-C6-C9 | 108.8 |
| C6-C9-O10 | 120.6 |

**O=C(O[C@@H]1CCCCNC1)[C@H]1C[C@@H]2C[C@@H]2OCN1**

| bond | length (Å) |
| --- | --- |
| O1=C2 | 1.204 |
| C2-O3 | 1.341 |
| O3-C4 | 1.452 |
| C4-C5 | 1.521 |
| C5-C6 | 1.529 |
| C6-C7 | 1.527 |
| C7-C8 | 1.527 |
| C8-N9 | 1.456 |
| N9-C10 | 1.450 |
| C2-C11 | 1.516 |
| C11-C12 | 1.535 |
| C12-C13 | 1.511 |
| C13-C14 | 1.519 |
| C14-C15 | 1.503 |
| C15-O16 | 1.397 |
| O16-C17 | 1.419 |
| C17-N18 | 1.429 |
| C10-C4 | 1.524 |
| N18-C11 | 1.453 |
| C15-C13 | 1.497 |

| angle | value (degrees) |
| --- | --- |
| O1-C2-O3 | 124.4 |
| O1-C2-C11 | 124.6 |
| O3-C2-C11 | 111.0 |
| C2-O3-C4 | 116.5 |
| O3-C4-C5 | 108.3 |
| O3-C4-C10 | 106.0 |
| C5-C4-C10 | 116.0 |
| C4-C5-C6 | 114.8 |
| C5-C6-C7 | 112.9 |
| C6-C7-C8 | 115.2 |
| C7-C8-N9 | 117.7 |
| C8-N9-C10 | 114.9 |
| N9-C10-C4 | 118.1 |
| C2-C11-C12 | 107.8 |